Conformers (calculated, isolated molecules, atoms numbered as in the SMILES, hydrogens last, ±0.4 kJ/mol):

**C=C[C@H](OC(=O)Cc1ccc(N)cc1)C(F)(F)F**

conformer	shape	relative energy (kJ/mol)
1	C1-C2-C3-O4 1°; C2-C3-O4-C5 94°; C3-O4-C5-O6 5°; O4-C5-C7-C8 74°; C5-C7-C8-C9 -98°	0.00
2	C1-C2-C3-O4 -116°; C2-C3-O4-C5 87°; C3-O4-C5-O6 8°; O4-C5-C7-C8 81°; C5-C7-C8-C9 82°	3.32
3	C1-C2-C3-O4 -4°; C2-C3-O4-C5 132°; C3-O4-C5-O6 -6°; O4-C5-C7-C8 -78°; C5-C7-C8-C9 -87°	5.01
4	C1-C2-C3-O4 -4°; C2-C3-O4-C5 128°; C3-O4-C5-O6 -5°; O4-C5-C7-C8 -82°; C5-C7-C8-C9 -78°	5.21
5	C1-C2-C3-O4 -127°; C2-C3-O4-C5 135°; C3-O4-C5-O6 -6°; O4-C5-C7-C8 -78°; C5-C7-C8-C9 103°	6.20

**C=C[C@H](OC(=O)Cc1ccc(N)cc1)[N+](=O)[O-]**

conformer	shape	relative energy (kJ/mol)
1	C1-C2-C3-O4 -134°; C2-C3-O4-C5 170°; C3-O4-C5-O6 0°; O4-C5-C7-C8 77°; C5-C7-C8-C9 -97°	0.00
2	C1-C2-C3-O4 -3°; C2-C3-O4-C5 168°; C3-O4-C5-O6 -5°; O4-C5-C7-C8 172°; C5-C7-C8-C9 -95°	0.28
3	C1-C2-C3-O4 -136°; C2-C3-O4-C5 172°; C3-O4-C5-O6 -4°; O4-C5-C7-C8 -82°; C5-C7-C8-C9 -75°	0.63
4	C1-C2-C3-O4 -134°; C2-C3-O4-C5 172°; C3-O4-C5-O6 -4°; O4-C5-C7-C8 170°; C5-C7-C8-C9 75°	1.49
5	C1-C2-C3-O4 -134°; C2-C3-O4-C5 172°; C3-O4-C5-O6 -5°; O4-C5-C7-C8 173°; C5-C7-C8-C9 -113°	1.93

**C=C[C@H](OC(=O)Cc1ccc(OC)cc1)[C@H]1CO1**

conformer	shape	relative energy (kJ/mol)
1	C1-C2-C3-O4 -132°; C2-C3-O4-C5 150°; C3-O4-C5-O6 -12°; O4-C5-C7-C8 -59°; C5-C7-C8-C9 -69°	0.00
2	C1-C2-C3-O4 -8°; C2-C3-O4-C5 146°; C3-O4-C5-O6 1°; O4-C5-C7-C8 67°; C5-C7-C8-C9 -94°	0.32
3	C1-C2-C3-O4 -7°; C2-C3-O4-C5 141°; C3-O4-C5-O6 4°; O4-C5-C7-C8 57°; C5-C7-C8-C9 -101°	0.52
4	C1-C2-C3-O4 136°; C2-C3-O4-C5 149°; C3-O4-C5-O6 -5°; O4-C5-C7-C8 -88°; C5-C7-C8-C9 90°	2.20
5	C1-C2-C3-O4 -131°; C2-C3-O4-C5 154°; C3-O4-C5-O6 -6°; O4-C5-C7-C8 -79°; C5-C7-C8-C9 95°	2.48

**C=C[C@H](OC(=O)Cc1ccc(OC)cc1)[C@@H]1CO1**

conformer	shape	relative energy (kJ/mol)
1	C1-C2-C3-O4 8°; C2-C3-O4-C5 87°; C3-O4-C5-O6 4°; O4-C5-C7-C8 75°; C5-C7-C8-C9 79°	0.00
2	C1-C2-C3-O4 -116°; C2-C3-O4-C5 95°; C3-O4-C5-O6 0°; O4-C5-C7-C8 -68°; C5-C7-C8-C9 -84°	2.56
3	C1-C2-C3-O4 -1°; C2-C3-O4-C5 144°; C3-O4-C5-O6 -4°; O4-C5-C7-C8 -77°; C5-C7-C8-C9 -93°	3.36
4	C1-C2-C3-O4 -118°; C2-C3-O4-C5 85°; C3-O4-C5-O6 4°; O4-C5-C7-C8 82°; C5-C7-C8-C9 80°	4.04
5	C1-C2-C3-O4 -8°; C2-C3-O4-C5 144°; C3-O4-C5-O6 5°; O4-C5-C7-C8 56°; C5-C7-C8-C9 -100°	4.55

**C=C[C@H](OC(=O)Cc1ccc(OC)cc1)P(C)C**

conformer	shape	relative energy (kJ/mol)
1	C1-C2-C3-O4 4°; C2-C3-O4-C5 133°; C3-O4-C5-O6 -3°; O4-C5-C7-C8 -78°; C5-C7-C8-C9 -82°	0.00
2	C1-C2-C3-O4 -134°; C2-C3-O4-C5 135°; C3-O4-C5-O6 -2°; O4-C5-C7-C8 -78°; C5-C7-C8-C9 -81°	5.32
3	C1-C2-C3-O4 -133°; C2-C3-O4-C5 125°; C3-O4-C5-O6 4°; O4-C5-C7-C8 82°; C5-C7-C8-C9 -96°	13.31

**C=C[C@H](OC(=O)Cc1ccccc1)C(F)(F)F**

conformer	shape	relative energy (kJ/mol)
1	C1-C2-C3-O4 -1°; C2-C3-O4-C5 98°; C3-O4-C5-O6 5°; O4-C5-C7-C8 73°; C5-C7-C8-C9 -101°	0.00
2	C1-C2-C3-O4 -115°; C2-C3-O4-C5 87°; C3-O4-C5-O6 7°; O4-C5-C7-C8 81°; C5-C7-C8-C9 -92°	2.77
3	C1-C2-C3-O4 -5°; C2-C3-O4-C5 122°; C3-O4-C5-O6 -6°; O4-C5-C7-C8 -80°; C5-C7-C8-C9 -86°	5.06
4	C1-C2-C3-O4 -125°; C2-C3-O4-C5 127°; C3-O4-C5-O6 2°; O4-C5-C7-C8 88°; C5-C7-C8-C9 -99°	5.10
5	C1-C2-C3-O4 -125°; C2-C3-O4-C5 132°; C3-O4-C5-O6 -5°; O4-C5-C7-C8 -81°; C5-C7-C8-C9 109°	5.31